**Calculated bond dissociation enthalpy by substituent (gas phase, 298.15 K, from a machine-learned potential, ±0.6 kcal/mol)**

substituent    molecule                   product                            bond dissociation enthalpy (kcal/mol)
tert-butyl     CC(C)(C)c1cccnc1Cc1ccccc1  CC(C)(C)c1cc[c]nc1Cc1ccccc1 + [H]  107.1
carboxy        O=C(O)c1cccnc1Cc1ccccc1    O=C(O)c1cc[c]nc1Cc1ccccc1 + [H]    107.2
formyl         O=Cc1cccnc1Cc1ccccc1       O=Cc1cc[c]nc1Cc1ccccc1 + [H]       107.3
hydroxymethyl  OCc1cccnc1Cc1ccccc1        OCc1cc[c]nc1Cc1ccccc1 + [H]        107.3
carbamoyl      NC(=O)c1cccnc1Cc1ccccc1    NC(=O)c1cc[c]nc1Cc1ccccc1 + [H]    107.3
acetyl         CC(=O)c1cccnc1Cc1ccccc1    CC(=O)c1cc[c]nc1Cc1ccccc1 + [H]    107.4
dimethylamino  CN(C)c1cccnc1Cc1ccccc1     CN(C)c1cc[c]nc1Cc1ccccc1 + [H]     107.4
ethynyl        C#Cc1cccnc1Cc1ccccc1       C#Cc1cc[c]nc1Cc1ccccc1 + [H]       107.5
methyl         Cc1cccnc1Cc1ccccc1         Cc1cc[c]nc1Cc1ccccc1 + [H]         107.5
bromo          Brc1cccnc1Cc1ccccc1        Brc1cc[c]nc1Cc1ccccc1 + [H]        107.8
amino          Nc1cccnc1Cc1ccccc1         Nc1cc[c]nc1Cc1ccccc1 + [H]         108.3
methoxy        COc1cccnc1Cc1ccccc1        COc1cc[c]nc1Cc1ccccc1 + [H]        108.6